Bonds broken and formed, computed (isolated molecules, 298.15 K, bond dissociation enthalpies in kJ/mol, ±2 kJ/mol)

C=CC(OC(C)=N)C(N)=O + ClCl (chlorine) → CC(=N)OC(Cl)C(N)=O + C=CCl (vinyl chloride): ΔH -75 kJ/mol
  broken: C-C in C=CC(OC(C)=N)C(N)=O 388, Cl-Cl in ClCl (chlorine) 242
  formed: C-Cl in CC(=N)OC(Cl)C(N)=O 309, C-Cl in C=CCl (vinyl chloride) 396

NCc1cccc2cc(C=O)[nH]c12 + ClCl (chlorine) → NCc1cccc2cc(Cl)[nH]c12 + O=CCl: ΔH -77 kJ/mol
  broken: C-C in NCc1cccc2cc(C=O)[nH]c12 453, Cl-Cl in ClCl (chlorine) 242
  formed: C-Cl in NCc1cccc2cc(Cl)[nH]c12 425, C-Cl in O=CCl 347